## Calculated vibrations of C=C[C@@H](CN)OC(=O)CC#N, C7H10N2O2 (gas phase, harmonic)

Frequencies (harmonic, cm-1): 23, 46, 68, 71, 120, 138, 198, 217, 280, 328, 338, 346, 374, 475, 497, 525, 590, 661, 731, 845, 876, 936, 957, 964, 967, 983, 1014, 1020, 1077, 1140, 1190, 1212, 1225, 1282, 1303, 1321, 1324, 1352, 1378, 1439, 1457, 1471, 1504, 1662, 1697, 1808, 2306, 2992, 3077, 3090, 3115, 3144, 3149, 3161, 3246, 3511, 3598
Zero-point energy: 442 kJ/mol
Entropy at 298.15 K (vibrations below 60 cm^-1 counted as 60): 459.1 J/(mol K)
Rotational constants (GHz): 1.451, 0.809, 0.592